**Vibrations (computed, isolated molecules, harmonic)**

O=C(Nc1cnccn1)c1ccc(C(F)F)nn1, C10H7F2N5O

Vibrational wavenumbers, cm⁻¹: 19, 37, 44, 68, 80, 87, 172, 187, 191, 242, 312, 347, 351, 369, 409, 425, 501, 540, 580, 594, 612, 644, 663, 718, 736, 749, 772, 821, 855, 865, 871, 888, 911, 964, 987, 1022, 1028, 1064, 1076, 1094, 1100, 1140, 1156, 1187, 1197, 1210, 1250, 1278, 1304, 1332, 1383, 1384, 1407, 1450, 1483, 1498, 1573, 1594, 1608, 1627, 1635, 1754, 3142, 3185, 3203, 3211, 3229, 3246, 3544
Zero-point energy: 455.8 kJ/mol
Entropy at 298.15 K (vibrations below 60 cm^-1 counted as 60): 514.2 J/(mol K)
Rotational constants (GHz): 1.629, 0.150, 0.140

O=C(Nc1cnccn1)c1cccs1, C9H7N3OS

Vibrational wavenumbers, cm⁻¹: 21, 44, 67, 92, 171, 215, 240, 251, 354, 424, 450, 472, 525, 564, 596, 607, 642, 675, 729, 747, 772, 772, 843, 850, 862, 883, 892, 922, 964, 984, 1026, 1062, 1081, 1099, 1118, 1183, 1210, 1266, 1278, 1306, 1331, 1390, 1450, 1457, 1488, 1552, 1571, 1592, 1629, 1735, 3184, 3202, 3203, 3228, 3249, 3253, 3622
Zero-point energy: 397.1 kJ/mol
Entropy at 298.15 K (vibrations below 60 cm^-1 counted as 60): 450.3 J/(mol K)
Rotational constants (GHz): 2.184, 0.285, 0.252

O=C(Nc1cnccn1)n1cnnn1, C6H5N7O

Vibrational wavenumbers, cm⁻¹: 44, 49, 92, 101, 168, 219, 243, 321, 357, 424, 507, 534, 616, 647, 663, 675, 721, 759, 771, 866, 872, 893, 896, 961, 965, 990, 1017, 1029, 1078, 1094, 1156, 1186, 1206, 1224, 1239, 1284, 1331, 1340, 1436, 1454, 1498, 1505, 1574, 1598, 1629, 1818, 3189, 3206, 3242, 3306, 3559
Zero-point energy: 344.2 kJ/mol
Entropy at 298.15 K (vibrations below 60 cm^-1 counted as 60): 433.9 J/(mol K)
Rotational constants (GHz): 2.510, 0.343, 0.302

O=C(Nc1cncnc1)[C@@H](O)OCCN[C@@H]1CSCC[C@H]1Cl, C13H19ClN4O3S

Vibrational wavenumbers, cm⁻¹: 14, 22, 34, 46, 59, 71, 81, 95, 128, 131, 148, 195, 215, 218, 239, 259, 310, 325, 340, 351, 371, 380, 408, 416, 419, 454, 462, 490, 503, 532, 580, 627, 648, 658, 672, 682, 726, 738, 748, 790, 825, 830, 851, 860, 867, 909, 920, 931, 950, 970, 982, 984, 996, 1001, 1025, 1043, 1053, 1067, 1128, 1133, 1136, 1150, 1162, 1173, 1182, 1186, 1199, 1216, 1244, 1248, 1259, 1288, 1297, 1306, 1309, 1319, 1328, 1336, 1353, 1373, 1385, 1392, 1394, 1407, 1424, 1452, 1459, 1466, 1474, 1478, 1484, 1500, 1504, 1514, 1589, 1627, 1661, 1758, 2996, 3000, 3030, 3034, 3047, 3063, 3074, 3085, 3087, 3097, 3111, 3123, 3129, 3148, 3198, 3238, 3288, 3497, 3691
Zero-point energy: 872.5 kJ/mol
Entropy at 298.15 K (vibrations below 60 cm^-1 counted as 60): 629.8 J/(mol K)
Rotational constants (GHz): 0.299, 0.174, 0.124

O=C(Nc1cncnc1)N[C@@H]1OCCS1, C8H10N4O2S

Vibrational wavenumbers, cm⁻¹: 26, 36, 62, 79, 94, 139, 177, 231, 245, 268, 342, 389, 415, 492, 503, 515, 543, 579, 623, 631, 710, 725, 735, 741, 764, 837, 884, 890, 914, 946, 973, 978, 996, 1006, 1049, 1056, 1081, 1137, 1150, 1187, 1201, 1216, 1246, 1269, 1298, 1312, 1315, 1375, 1382, 1402, 1432, 1453, 1470, 1489, 1512, 1575, 1623, 1635, 1783, 3056, 3085, 3095, 3139, 3143, 3152, 3200, 3241, 3562, 3636
Zero-point energy: 505.1 kJ/mol
Entropy at 298.15 K (vibrations below 60 cm^-1 counted as 60): 485.9 J/(mol K)
Rotational constants (GHz): 1.512, 0.245, 0.220